One bond to hydrogen stretched or pressed, calculated positions (Å) and forces (kJ/mol/Å, ±0.9). Atoms in the order of the SMILES, hydrogens last

molecule                  bond    relaxed length (Å)  length (Å)  force on H, away from its neighbour (kJ/mol/Å)  energy above the relaxed shape (kJ/mol)
CS(=O)(=O)/C=C\O          C1–H10  1.086               1.195       -262.3                                          15.8
C=C(C)/C=C\COC            C4–H14  1.085               1.303       -392.0                                          52.6
FC(F)(F)/C=C/OCOC(F)(F)F  C5–H14  1.078               1.187       -276.9                                          16.6
CC#CC=S                   C4–H9   1.087               1.304       -374.7                                          50.4

CS(=O)(=O)/C=C\O

Positions:
C1 -0.257 0.485 -1.791
S2 0.150 0.928 -0.133
O3 -1.099 1.191 0.553
O4 1.149 1.949 -0.193
C5 0.815 -0.510 0.559
C6 0.174 -1.230 1.501
O7 -1.017 -0.998 2.035
H8 -0.669 1.382 -2.250
H9 -0.991 -0.315 -1.776
H10 0.742 0.153 -2.357
H11 1.804 -0.788 0.234
H12 0.646 -2.112 1.911
H13 -1.357 -0.163 1.655

Forces:
C1 198.6 -64.0 -113.7
S2 13.7 -1.5 -3.9
O3 -1.6 0.5 -2.1
O4 -3.7 -0.8 1.6
C5 -1.3 -1.1 2.0
C6 -1.1 2.6 -0.4
O7 0.2 0.0 -0.5
H8 7.0 -2.1 -4.1
H9 6.2 -4.3 -3.8
H10 -219.2 72.6 124.5
H11 0.6 0.1 -0.3
H12 0.8 -1.3 0.2
H13 0.1 -0.5 0.6

C=C(C)/C=C\COC

Positions:
C1 0.711 1.869 -0.644
C2 1.175 1.314 0.482
C3 1.472 2.137 1.703
C4 1.456 -0.124 0.605
C5 0.722 -1.133 0.120
C6 -0.557 -1.024 -0.638
O7 -1.363 -2.129 -0.284
C8 -2.579 -2.118 -0.992
H9 0.551 1.285 -1.539
H10 0.514 2.931 -0.700
H11 1.269 3.191 1.529
H12 0.874 1.800 2.550
H13 2.520 2.029 1.989
H14 2.515 -0.431 1.299
H15 1.051 -2.150 0.298
H16 -0.372 -1.043 -1.721
H17 -1.069 -0.081 -0.412
H18 -3.160 -1.218 -0.771
H19 -3.144 -2.994 -0.684
H20 -2.407 -2.164 -2.072

Forces:
C1 -0.8 -4.0 -7.0
C2 22.9 -4.4 22.5
C3 -1.0 3.3 -1.5
C4 276.2 -83.1 178.8
C5 27.1 -8.6 17.5
C6 -5.6 5.7 -1.8
O7 1.9 0.2 1.4
C8 -0.6 -2.7 -0.3
H9 1.0 0.3 -0.2
H10 -1.1 -0.6 1.4
H11 -0.4 -0.9 0.2
H12 0.0 -0.8 0.5
H13 -0.8 -1.2 -0.9
H14 -318.3 93.9 -208.6
H15 -1.8 1.1 -1.6
H16 1.1 0.0 0.3
H17 -0.3 -1.3 -0.3
H18 -0.7 1.4 0.7
H19 1.2 1.6 0.2
H20 -0.2 0.1 -1.1

FC(F)(F)/C=C/OCOC(F)(F)F

Positions:
F1 -0.200 1.202 3.240
C2 0.456 0.110 2.826
F3 -0.104 -0.944 3.430
F4 1.707 0.217 3.298
C5 0.447 0.000 1.344
C6 -0.052 -1.082 0.751
O7 -0.085 -1.340 -0.580
C8 0.615 -0.472 -1.416
O9 0.016 0.810 -1.517
C10 -1.072 0.907 -2.312
F11 -0.838 0.440 -3.541
F12 -1.392 2.182 -2.400
F13 -2.117 0.239 -1.833
H14 0.890 0.935 0.763
H15 -0.494 -1.890 1.309
H16 1.612 -0.278 -1.026
H17 0.649 -0.952 -2.388

Forces:
F1 -0.5 -2.5 -0.4
C2 6.3 12.0 2.2
F3 -0.5 0.6 -2.6
F4 -1.5 -0.7 -0.5
C5 96.1 200.5 -126.2
C6 6.3 9.4 -9.8
O7 -1.5 -1.0 -0.6
C8 -0.4 -0.8 -1.2
O9 -1.6 -0.2 -3.5
C10 -0.1 -0.5 -2.1
F11 0.2 1.7 2.3
F12 0.5 0.1 0.2
F13 0.3 -0.4 0.3
H14 -103.4 -216.6 138.2
H15 -0.9 -1.1 2.8
H16 0.6 -0.4 0.0
H17 -0.2 0.0 0.9

CC#CC=S

Positions:
C1 0.068 1.159 1.438
C2 0.051 0.256 0.295
C3 0.015 -0.499 -0.651
C4 -0.002 -1.374 -1.762
S5 -1.210 -2.407 -2.105
H6 -0.580 0.787 2.228
H7 -0.285 2.144 1.140
H8 1.077 1.262 1.830
H9 1.042 -1.318 -2.542

Forces:
C1 -1.0 -1.8 -2.5
C2 0.3 2.4 2.8
C3 15.6 -9.6 -24.7
C4 257.9 3.0 -207.7
S5 22.5 14.5 0.5
H6 -0.2 0.2 0.9
H7 0.0 0.3 0.0
H8 0.7 0.2 0.4
H9 -295.7 -9.1 230.1